## Calculated conformers (gas phase, atoms numbered as in the SMILES, hydrogens last, ±0.1 kcal/mol)

### O=CN1C[C@@H](C(=O)O)CC[C@H]1Br

conformer: shape | energy above the lowest (kcal/mol)
1: O1-C2-N3-C4 -170°; C4-C5-C6-O7 0°; C5-C6-O8-H17 180° | 0.00
2: O1-C2-N3-C4 9°; C4-C5-C6-O7 121°; C5-C6-O8-H17 180° | 0.32
3: O1-C2-N3-C4 -171°; C4-C5-C6-O7 123°; C5-C6-O8-H17 -180° | 0.43
4: O1-C2-N3-C4 180°; C4-C5-C6-O7 119°; C5-C6-O8-H17 178° | 4.42
5: O1-C2-N3-C4 -180°; C4-C5-C6-O7 23°; C5-C6-O8-H17 -177° | 4.66

### O=CN1C[C@@]1(S)C(F)(F)/C=C/[C@@H]1NC[C@H]2CCO[C@@H]21

1: O1-C2-N3-C4 -133°; C4-C5-S6-H23 -154°; C4-C5-C7-F8 -84°; C5-C7-C10-C11 98°; C10-C11-C12-N13 -137° | 0.00
2: O1-C2-N3-C4 -134°; C4-C5-S6-H23 -148°; C4-C5-C7-F8 -82°; C5-C7-C10-C11 114°; C10-C11-C12-N13 0° | 0.46
3: O1-C2-N3-C4 -133°; C4-C5-S6-H23 92°; C4-C5-C7-F8 -84°; C5-C7-C10-C11 118°; C10-C11-C12-N13 -3° | 0.75
4: O1-C2-N3-C4 45°; C4-C5-S6-H23 102°; C4-C5-C7-F8 150°; C5-C7-C10-C11 23°; C10-C11-C12-N13 -2° | 1.14
5: O1-C2-N3-C4 -136°; C4-C5-S6-H23 95°; C4-C5-C7-F8 -86°; C5-C7-C10-C11 103°; C10-C11-C12-N13 131° | 1.93